Bond lengths and angles, calculated (gas phase, atoms numbered as in the SMILES, hydrogens last)

CN(C)[C@@H]1CC[C@@](C)(/N=N/c2ccccc2)[C@H]1OC(F)(F)F

| bond | length (Å) |
| --- | --- |
| C1-N2 | 1.449 |
| N2-C3 | 1.453 |
| N2-C4 | 1.452 |
| C4-C5 | 1.545 |
| C5-C6 | 1.536 |
| C6-C7 | 1.537 |
| C7-C8 | 1.513 |
| C7-N9 | 1.476 |
| N9=N10 | 1.242 |
| N10-C11 | 1.431 |
| C11:C12 | 1.390 |
| C12:C13 | 1.391 |
| C13:C14 | 1.389 |
| C14:C15 | 1.395 |
| C15:C16 | 1.387 |
| C7-C17 | 1.536 |
| C17-O18 | 1.442 |
| O18-C19 | 1.334 |
| C19-F20 | 1.321 |
| C19-F21 | 1.343 |
| C19-F22 | 1.339 |
| C17-C4 | 1.539 |
| C16:C11 | 1.395 |

| angle | value (degrees) |
| --- | --- |
| C1-N2-C3 | 111.2 |
| C1-N2-C4 | 115.0 |
| C3-N2-C4 | 114.3 |
| N2-C4-C5 | 112.8 |
| N2-C4-C17 | 118.5 |
| C5-C4-C17 | 103.7 |
| C4-C5-C6 | 106.5 |
| C5-C6-C7 | 105.7 |
| C6-C7-C8 | 113.6 |
| C6-C7-N9 | 105.6 |
| C6-C7-C17 | 99.9 |
| C8-C7-N9 | 115.0 |
| C8-C7-C17 | 115.5 |
| N9-C7-C17 | 105.6 |

O=C(Cc1ccncc1)C(=O)C[N+](=O)[O-]

| bond | length (Å) |
| --- | --- |
| O1=C2 | 1.209 |
| C2-C3 | 1.506 |
| C3-C4 | 1.511 |
| C4:C5 | 1.390 |
| C5:C6 | 1.391 |
| C6:N7 | 1.334 |
| N7:C8 | 1.335 |
| C8:C9 | 1.389 |
| C2-C10 | 1.535 |
| C10=O11 | 1.203 |
| C10-C12 | 1.516 |
| C12-N13 | 1.482 |
| N13=O14 | 1.219 |
| N13-O15 | 1.219 |
| C9:C4 | 1.392 |

| angle | value (degrees) |
| --- | --- |
| O1-C2-C3 | 124.8 |
| O1-C2-C10 | 118.5 |
| C3-C2-C10 | 116.7 |
| C2-C3-C4 | 108.5 |
| C3-C4-C5 | 121.7 |
| C3-C4-C9 | 120.4 |
| C5-C4-C9 | 117.8 |
| C4-C5-C6 | 118.8 |
| C5-C6-N7 | 123.9 |
| C6-N7-C8 | 116.8 |
| N7-C8-C9 | 123.8 |
| C8-C9-C4 | 118.9 |
| C2-C10-O11 | 121.7 |
| C2-C10-C12 | 114.2 |